# Effects of one substituent, calculated (gas phase, 298.15 K, from a machine-learned potential, ±1.8 kJ/mol)

## Bond dissociation enthalpy

substituent: molecule, product, bond dissociation enthalpy (kJ/mol)
H: COC(=O)CN, COC(=O)C[NH] + [H], 420.9
isopropyl: COC(=O)C(N)C(C)C, COC(=O)C([NH])C(C)C + [H], 421.6
acetamido: COC(=O)C(N)NC(C)=O, COC(=O)C([NH])NC(C)=O + [H], 422.0
ethyl: CCC(N)C(=O)OC, CCC([NH])C(=O)OC + [H], 422.0
aminomethyl: COC(=O)C(N)CN, COC(=O)C([NH])CN + [H], 422.3
tert-butyl: COC(=O)C(N)C(C)(C)C, COC(=O)C([NH])C(C)(C)C + [H], 422.3
acetyl: COC(=O)C(N)C(C)=O, COC(=O)C([NH])C(C)=O + [H], 422.8
cyclopropyl: COC(=O)C(N)C1CC1, COC(=O)C([NH])C1CC1 + [H], 422.9
benzyl: COC(=O)C(N)Cc1ccccc1, COC(=O)C([NH])Cc1ccccc1 + [H], 423.4
methyl: COC(=O)C(C)N, COC(=O)C(C)[NH] + [H], 423.5
phenyl: COC(=O)C(N)c1ccccc1, COC(=O)C([NH])c1ccccc1 + [H], 423.5
mercapto: COC(=O)C(N)S, COC(=O)C([NH])S + [H], 424.6
methylthio: COC(=O)C(N)SC, COC(=O)C([NH])SC + [H], 424.8
vinyl: C=CC(N)C(=O)OC, C=CC([NH])C(=O)OC + [H], 425.9
carbamoyl: COC(=O)C(N)C(N)=O, COC(=O)C([NH])C(N)=O + [H], 425.9
hydroxymethyl: COC(=O)C(N)CO, COC(=O)C([NH])CO + [H], 426.5
amino: COC(=O)C(N)N, COC(=O)C([NH])N + [H], 428.2
ethynyl: C#CC(N)C(=O)OC, C#CC([NH])C(=O)OC + [H], 430.2
dimethylamino: COC(=O)C(N)N(C)C, COC(=O)C([NH])N(C)C + [H], 430.3
methoxycarbonyl: COC(=O)C(N)C(=O)OC, COC(=O)C([NH])C(=O)OC + [H], 430.4
hydroxy: COC(=O)C(N)O, COC(=O)C([NH])O + [H], 431.7
cyano: COC(=O)C(N)C#N, COC(=O)C([NH])C#N + [H], 432.3
methoxy: COC(=O)C(N)OC, COC(=O)C([NH])OC + [H], 433.1
carboxy: COC(=O)C(N)C(=O)O, COC(=O)C([NH])C(=O)O + [H], 433.5
methylsulfonyl: COC(=O)C(N)S(C)(=O)=O, COC(=O)C([NH])S(C)(=O)=O + [H], 434.0
acetoxy: COC(=O)C(N)OC(C)=O, COC(=O)C([NH])OC(C)=O + [H], 435.8
formyl: COC(=O)C(N)C=O, COC(=O)C([NH])C=O + [H], 435.8
trifluoromethyl: COC(=O)C(N)C(F)(F)F, COC(=O)C([NH])C(F)(F)F + [H], 437.0
bromo: COC(=O)C(N)Br, COC(=O)C([NH])Br + [H], 437.7
nitro: COC(=O)C(N)[N+](=O)[O-], COC(=O)C([NH])[N+](=O)[O-] + [H], 441.4
fluoro: COC(=O)C(N)F, COC(=O)C([NH])F + [H], 443.8
chloro: COC(=O)C(N)Cl, COC(=O)C([NH])Cl + [H], 444.8

substituent: molecule, product, bond dissociation enthalpy (kJ/mol)
vinyl: C=CC(C)CCN(C)C, C=C[C](C)CCN(C)C + [H], 349.5
formyl: CC(C=O)CCN(C)C, C[C](C=O)CCN(C)C + [H], 359.9
ethynyl: C#CC(C)CCN(C)C, C#C[C](C)CCN(C)C + [H], 360.6
phenyl: CC(CCN(C)C)c1ccccc1, C[C](CCN(C)C)c1ccccc1 + [H], 369.3
acetyl: CC(=O)C(C)CCN(C)C, C[C](CCN(C)C)C(C)=O + [H], 373.2
cyano: CC(C#N)CCN(C)C, C[C](C#N)CCN(C)C + [H], 378.4
peroxycarboxy: CC(CCN(C)C)C(=O)OO, C[C](CCN(C)C)C(=O)OO + [H], 378.5
azido: CC(CCN(C)C)N=[N+]=[N-], C[C](CCN(C)C)N=[N+]=[N-] + [H], 380.5
carboxy: CC(CCN(C)C)C(=O)O, C[C](CCN(C)C)C(=O)O + [H], 383.6
dimethylamino: CC(CCN(C)C)N(C)C, C[C](CCN(C)C)N(C)C + [H], 384.6
hydroxy: CC(O)CCN(C)C, C[C](O)CCN(C)C + [H], 386.5
amino: CC(N)CCN(C)C, C[C](N)CCN(C)C + [H], 386.8
methylthio: CSC(C)CCN(C)C, CS[C](C)CCN(C)C + [H], 386.8
carbamoyl: CC(CCN(C)C)C(N)=O, C[C](CCN(C)C)C(N)=O + [H], 386.8
acetamido: CC(=O)NC(C)CCN(C)C, C[C](CCN(C)C)NC(C)=O + [H], 389.5
nitro: CC(CCN(C)C)[N+](=O)[O-], C[C](CCN(C)C)[N+](=O)[O-] + [H], 389.7
dimethoxyphosphoryl: COP(=O)(OC)C(C)CCN(C)C, COP(=O)(OC)[C](C)CCN(C)C + [H], 390.0
mercapto: CC(S)CCN(C)C, C[C](S)CCN(C)C + [H], 392.2
nitroamino: CC(CCN(C)C)N[N+](=O)[O-], C[C](CCN(C)C)N[N+](=O)[O-] + [H], 395.0
methylsulfonyl: CC(CCN(C)C)S(C)(=O)=O, C[C](CCN(C)C)S(C)(=O)=O + [H], 398.3
methoxy: COC(C)CCN(C)C, CO[C](C)CCN(C)C + [H], 399.6
hydroxymethyl: CC(CO)CCN(C)C, C[C](CO)CCN(C)C + [H], 401.3
aminomethyl: CC(CN)CCN(C)C, C[C](CN)CCN(C)C + [H], 401.6
phosphono: CC(CCN(C)C)P(=O)(O)O, C[C](CCN(C)C)P(=O)(O)O + [H], 402.3
chloro: CC(Cl)CCN(C)C, C[C](Cl)CCN(C)C + [H], 403.4
benzyl: CC(CCN(C)C)Cc1ccccc1, C[C](CCN(C)C)Cc1ccccc1 + [H], 403.9
methyl: CC(C)CCN(C)C, C[C](C)CCN(C)C + [H], 404.5
ethyl: CCC(C)CCN(C)C, CC[C](C)CCN(C)C + [H], 405.7
tert-butyl: CC(CCN(C)C)C(C)(C)C, C[C](CCN(C)C)C(C)(C)C + [H], 405.7
isopropyl: CC(C)C(C)CCN(C)C, C[C](CCN(C)C)C(C)C + [H], 405.8
cyclopropyl: CC(CCN(C)C)C1CC1, C[C](CCN(C)C)C1CC1 + [H], 406.3
bromo: CC(Br)CCN(C)C, C[C](Br)CCN(C)C + [H], 407.7
fluoro: CC(F)CCN(C)C, C[C](F)CCN(C)C + [H], 411.5
H: CCCCN(C)C, C[CH]CCN(C)C + [H], 412.2
methylsulfonyloxy: CC(CCN(C)C)OS(C)(=O)=O, C[C](CCN(C)C)OS(C)(=O)=O + [H], 412.9
trifluoromethyl: CC(CCN(C)C)C(F)(F)F, C[C](CCN(C)C)C(F)(F)F + [H], 416.8
acetoxy: CC(=O)OC(C)CCN(C)C, C[C](CCN(C)C)OC(C)=O + [H], 418.1

## Deprotonation enthalpy

substituent: molecule, product, deprotonation enthalpy (kJ/mol)
methylsulfonyl: C#CCNC(=O)NS(C)(=O)=O, C#CCNC(=O)[N-]S(C)(=O)=O, 1380.3
acetoxy: C#CCNC(=O)NOC(C)=O, C#CCNC(=O)[N-]OC(C)=O, 1424.2
2-furyl: C#CCNC(=O)Nc1ccco1, C#CCNC(=O)[N-]c1ccco1, 1425.6
4-fluorophenyl: C#CCNC(=O)Nc1ccc(F)cc1, C#CCNC(=O)[N-]c1ccc(F)cc1, 1426.2
propynyl: C#CCNC(=O)NC#CC, C#CCNC(=O)[N-]C#CC, 1443.2
2-oxopropyl: C#CCNC(=O)NCC(C)=O, C#CCNC(=O)[N-]CC(C)=O, 1459.4
isopropenyl: C#CCNC(=O)NC(=C)C, C#CCNC(=O)[N-]C(=C)C, 1462.3
fluoromethyl: C#CCNC(=O)NCF, C#CCNC(=O)[N-]CF, 1467.5
benzyl: C#CCNC(=O)NCc1ccccc1, C#CCNC(=O)[N-]Cc1ccccc1, 1474.9
methoxymethyl: C#CCNC(=O)NCOC, C#CCNC(=O)[N-]COC, 1479.5
H: C#CCNC(N)=O, C#CCNC([NH-])=O, 1498.0